Bond strengths, computed (gas phase, 298.15 K, some bonds left out, ±0.5 kcal/mol)

COCN(C)C(=O)Cc1ccccc1

| bond | radicals formed | bond dissociation enthalpy (kcal/mol) |
| --- | --- | --- |
| C-H | COCN(C)C(=O)Cc1[c]cccc1 + [H] | 112.5 |
| C-H | COCN(C)C(=O)Cc1cc[c]cc1 + [H] | 112.4 |
| C-H | COCN(C)C(=O)Cc1c[c]ccc1 + [H] | 112.2 |
| C-C | [CH2]C(=O)N(C)COC + [c]1ccccc1 | 99.3 |
| C-H | [CH2]OCN(C)C(=O)Cc1ccccc1 + [H] | 96.5 |
| C-H | CO[CH]N(C)C(=O)Cc1ccccc1 + [H] | 94.1 |
| C-H | [CH2]N(COC)C(=O)Cc1ccccc1 + [H] | 93.2 |
| C-N | C[N]COC + O=[C]Cc1ccccc1 | 92.3 |
| C-N | [CH2]OC + C[N]C(=O)Cc1ccccc1 | 89.8 |
| C-N | COC[N]C(=O)Cc1ccccc1 + [CH3] | 89.6 |
| C-H | COCN(C)C(=O)[CH]c1ccccc1 + [H] | 86.6 |
| C-O | [CH3] + CN(C[O])C(=O)Cc1ccccc1 | 84.2 |
| C-O | C[O] + [CH2]N(C)C(=O)Cc1ccccc1 | 81.4 |
| C-C | COCN(C)[C]=O + [CH2]c1ccccc1 | 72.9 |

CCCSCC(=O)O

| bond | radicals formed | bond dissociation enthalpy (kcal/mol) |
| --- | --- | --- |
| C-O | CCCSC[C]=O + [OH] | 108.9 |
| C-H | [CH2]CCSCC(=O)O + [H] | 101.8 |
| C-H | C[CH]CSCC(=O)O + [H] | 98.5 |
| C-H | CC[CH]SCC(=O)O + [H] | 94.4 |
| C-C | [CH3] + [CH2]CSCC(=O)O | 88.5 |
| C-H | CCCS[CH]C(=O)O + [H] | 84.9 |
| C-C | [CH2]SCCC + O=[C]O | 83.8 |
| C-C | [CH2]C + [CH2]SCC(=O)O | 82.7 |
| C-S | [CH2]CC + O=C(O)C[S] | 75.6 |
| C-S | CCC[S] + [CH2]C(=O)O | 68.6 |

CCC(CC=O)C(C)C

| bond | radicals formed | bond dissociation enthalpy (kcal/mol) |
| --- | --- | --- |
| C-H | [CH2]C(C)C(CC)CC=O + [H] | 101.3 |
| C-H | [CH2]CC(CC=O)C(C)C + [H] | 100.7 |
| C-H | C[CH]C(CC=O)C(C)C + [H] | 97.9 |
| C-H | CC[C](CC=O)C(C)C + [H] | 96.6 |
| C-H | CCC(CC=O)[C](C)C + [H] | 95.3 |
| C-H | CCC([CH]C=O)C(C)C + [H] | 89.3 |
| C-H | CCC(C[C]=O)C(C)C + [H] | 89.0 |
| C-C | [CH3] + [CH2]C(CC=O)C(C)C | 88.8 |
| C-C | C[CH]C(CC)CC=O + [CH3] | 86.6 |
| C-C | [CH2]C + CC(C)[CH]CC=O | 85.9 |
| C-C | CC[CH]CC=O + C[CH]C | 84.3 |
| C-C | [CH2]C(CC)C(C)C + [CH]=O | 83.0 |
| C-C | CC[CH]C(C)C + [CH2]C=O | 80.0 |

C#CC=CBr

| bond | radicals formed | bond dissociation enthalpy (kcal/mol) |
| --- | --- | --- |
| C-C | [C]#C + [CH]=CBr | 136.5 |
| C-H | [C]#CC=CBr + [H] | 131.0 |
| C-H | C#CC=[C]Br + [H] | 109.8 |
| C-H | C#C[C]=CBr + [H] | 100.6 |
| C-Br | [CH]=CC#C + [Br] | 81.8 |

ClC1CCCC(Br)C1

| bond | radicals formed | bond dissociation enthalpy (kcal/mol) |
| --- | --- | --- |
| C-H | ClC1C[CH]CC(Br)C1 + [H] | 99.3 |
| C-H | ClC1[CH]CCC(Br)C1 + [H] | 98.4 |
| C-H | ClC1[CH]C(Br)CCC1 + [H] | 97.7 |
| C-H | ClC1CCC[C](Br)C1 + [H] | 97.6 |
| C-H | Cl[C]1CCCC(Br)C1 + [H] | 96.6 |
| C-H | ClC1CC[CH]C(Br)C1 + [H] | 96.3 |
| C-Cl | [Cl] + BrC1C[CH]CCC1 | 85.2 |
| C-Br | ClC1C[CH]CCC1 + [Br] | 71.2 |

COC1CC(SC)CCC1c1ccccc1

| bond | radicals formed | bond dissociation enthalpy (kcal/mol) |
| --- | --- | --- |
| C-H | COC1CC(SC)CCC1c1cc[c]cc1 + [H] | 112.7 |
| C-H | COC1CC(SC)CCC1c1c[c]ccc1 + [H] | 112.4 |
| C-H | COC1CC(SC)CCC1c1[c]cccc1 + [H] | 112.2 |
| C-C | COC1[CH]CCC(SC)C1 + [c]1ccccc1 | 101.9 |
| C-H | COC1CC(SC)C[CH]C1c1ccccc1 + [H] | 98.7 |
| C-H | COC1[CH]C(SC)CCC1c1ccccc1 + [H] | 98.6 |
| C-H | COC1CC(SC)[CH]CC1c1ccccc1 + [H] | 98.0 |
| C-H | CO[C]1CC(SC)CCC1c1ccccc1 + [H] | 95.7 |
| C-H | [CH2]OC1CC(SC)CCC1c1ccccc1 + [H] | 95.5 |
| C-H | [CH2]SC1CCC(c2ccccc2)C(OC)C1 + [H] | 93.4 |
| C-H | COC1C[C](SC)CCC1c1ccccc1 + [H] | 92.4 |
| C-H | COC1CC(SC)CC[C]1c1ccccc1 + [H] | 88.1 |
| C-O | C[O] + CSC1C[CH]C(c2ccccc2)CC1 | 86.0 |
| C-O | [CH3] + CSC1CCC(c2ccccc2)C([O])C1 | 83.8 |
| C-S | COC1CC([S])CCC1c1ccccc1 + [CH3] | 73.5 |
| C-S | COC1C[CH]CCC1c1ccccc1 + C[S] | 72.5 |

CC(F)c1ccc(F)cc1

| bond | radicals formed | bond dissociation enthalpy (kcal/mol) |
| --- | --- | --- |
| C-F | CC(F)c1cc[c]cc1 + [F] | 126.5 |
| C-H | CC(F)c1c[c]c(F)cc1 + [H] | 115.3 |
| C-H | CC(F)c1[c]cc(F)cc1 + [H] | 112.8 |
| C-H | [CH2]C(F)c1ccc(F)cc1 + [H] | 103.4 |
| C-C | C[CH]F + Fc1cc[c]cc1 | 103.4 |
| C-F | C[CH]c1ccc(F)cc1 + [F] | 102.0 |
| C-H | C[C](F)c1ccc(F)cc1 + [H] | 87.2 |
| C-C | [CH3] + F[CH]c1ccc(F)cc1 | 80.6 |

C=CCC(Br)OC

| bond | radicals formed | bond dissociation enthalpy (kcal/mol) |
| --- | --- | --- |
| C-H | [CH]=CCC(Br)OC + [H] | 111.4 |
| C-H | C=[C]CC(Br)OC + [H] | 108.7 |
| C-C | [CH]=C + [CH2]C(Br)OC | 98.7 |
| C-H | [CH2]OC(Br)CC=C + [H] | 98.7 |
| C-H | C=CC[C](Br)OC + [H] | 96.8 |
| C-O | C=CC[CH]Br + C[O] | 89.4 |
| C-H | C=C[CH]C(Br)OC + [H] | 86.1 |
| C-O | C=CCC([O])Br + [CH3] | 85.3 |
| C-C | [CH2]C=C + CO[CH]Br | 75.1 |
| C-Br | C=CC[CH]OC + [Br] | 70.8 |